Conformers (calculated, gas phase, atoms numbered as in the SMILES, hydrogens last, ±0.4 kJ/mol):

**CSc1cccc(B(O)O[Si](C)(C)C)c1**

conformer: shape, ΔE (kJ/mol)
1: C1-S2-C3-C4 -179°; C6-C7-B8-O9 4°; C7-B8-O9-H22 1°; C7-B8-O10-Si11 -177°; B8-O10-Si11-C12 -60°, 0.0
2: C1-S2-C3-C4 -1°; C6-C7-B8-O9 -8°; C7-B8-O9-H22 -2°; C7-B8-O10-Si11 180°; B8-O10-Si11-C12 58°, 1.7
3: C1-S2-C3-C4 -1°; C6-C7-B8-O9 178°; C7-B8-O9-H22 0°; C7-B8-O10-Si11 176°; B8-O10-Si11-C12 180°, 1.9
4: C1-S2-C3-C4 179°; C6-C7-B8-O9 6°; C7-B8-O9-H22 1°; C7-B8-O10-Si11 180°; B8-O10-Si11-C12 -5°, 4.1

**CSc1cccc(C#Cc2c(N)ccc(S(N)(=O)=O)c2O)c1**

1: C1-S2-C3-C4 179°; C10-C11-N12-H29 159°; C14-C15-S16-N17 -73°; C15-S16-N17-H33 -90°; C15-C20-O21-H35 5°; hydrogen bond O21-H···O18 1.74 Å, 0.0
2: C1-S2-C3-C4 -180°; C10-C11-N12-H29 -161°; C14-C15-S16-N17 -72°; C15-S16-N17-H33 -90°; C15-C20-O21-H35 5°; hydrogen bond O21-H···O19 1.74 Å, 0.3
3: C1-S2-C3-C4 -2°; C10-C11-N12-H29 17°; C14-C15-S16-N17 -74°; C15-S16-N17-H33 -93°; C15-C20-O21-H35 5°; hydrogen bond O21-H···O19 1.74 Å, 1.3
4: C1-S2-C3-C4 -1°; C10-C11-N12-H29 160°; C14-C15-S16-N17 -74°; C15-S16-N17-H33 -92°; C15-C20-O21-H35 5°; hydrogen bond O21-H···O19 1.74 Å, 1.3
5: C1-S2-C3-C4 2°; C10-C11-N12-H29 17°; C14-C15-S16-N17 -76°; C15-S16-N17-H33 140°; C15-C20-O21-H35 7°; hydrogen bond O21-H···O19 1.75 Å, 2.0

**CSc1cccc(/C(=N/O)C(N)=O)c1[C@H](/C=N/O)OC(F)(F)F**

1: C1-S2-C3-C4 -89°; C6-C7-C8-N9 117°; C8-N9-O10-H30 179°; C7-C8-C11-N12 -90°; C8-C11-N12-H31 176°; hydrogen bond N12-H···N17 2.27 Å, 0.0
2: C1-S2-C3-C4 -83°; C6-C7-C8-N9 -115°; C8-N9-O10-H30 179°; C7-C8-C11-N12 147°; C8-C11-N12-H31 178°; hydrogen bond N12-H···O10 2.02 Å, 2.6
3: C1-S2-C3-C4 68°; C6-C7-C8-N9 -134°; C8-N9-O10-H30 180°; C7-C8-C11-N12 -144°; C8-C11-N12-H31 -174°; hydrogen bond N12-H···O10 2.02 Å, 4.4
4: C1-S2-C3-C4 -77°; C6-C7-C8-N9 -130°; C8-N9-O10-H30 -180°; C7-C8-C11-N12 -152°; C8-C11-N12-H31 -175°; hydrogen bond N12-H···O10 1.97 Å, 4.8

**CSc1cccc(/C(=N\O)C(N)=O)c1[C@H](/C=N/O)OC(F)(F)F**

1: C1-S2-C3-C4 -83°; C6-C7-C8-N9 -64°; C8-N9-O10-H30 -177°; C7-C8-C11-N12 177°; C8-C11-N12-H31 -2°, 0.0
2: C1-S2-C3-C4 -83°; C6-C7-C8-N9 -65°; C8-N9-O10-H30 -178°; C7-C8-C11-N12 174°; C8-C11-N12-H31 179°, 3.2
3: C1-S2-C3-C4 23°; C6-C7-C8-N9 114°; C8-N9-O10-H30 178°; C7-C8-C11-N12 -177°; C8-C11-N12-H31 -179°, 5.6
4: C1-S2-C3-C4 23°; C6-C7-C8-N9 -113°; C8-N9-O10-H30 -174°; C7-C8-C11-N12 169°; C8-C11-N12-H31 7°, 8.4
5: C1-S2-C3-C4 -85°; C6-C7-C8-N9 104°; C8-N9-O10-H30 177°; C7-C8-C11-N12 -177°; C8-C11-N12-H31 179°, 12.0

**CSc1cccc(/C(=N\O)C(N)=O)c1[C@H](/C=N\O)OC(F)(F)F**

1: C1-S2-C3-C4 72°; C6-C7-C8-N9 -62°; C8-N9-O10-H30 -177°; C7-C8-C11-N12 177°; C8-C11-N12-H31 -5°, 0.0
2: C1-S2-C3-C4 22°; C6-C7-C8-N9 69°; C8-N9-O10-H30 177°; C7-C8-C11-N12 174°; C8-C11-N12-H31 6°, 3.8
3: C1-S2-C3-C4 -84°; C6-C7-C8-N9 -118°; C8-N9-O10-H30 -177°; C7-C8-C11-N12 171°; C8-C11-N12-H31 4°, 4.5
4: C1-S2-C3-C4 90°; C6-C7-C8-N9 -100°; C8-N9-O10-H30 -179°; C7-C8-C11-N12 174°; C8-C11-N12-H31 4°, 5.4
5: C1-S2-C3-C4 77°; C6-C7-C8-N9 -85°; C8-N9-O10-H30 -177°; C7-C8-C11-N12 -19°; C8-C11-N12-H31 17°, 18.8

**CSc1cccc(C(=O)C2CCCC2)c1**

1: C1-S2-C3-C4 -179°; C6-C7-C8-O9 179°; C7-C8-C10-C11 171°, 0.0
2: C1-S2-C3-C4 179°; C6-C7-C8-O9 3°; C7-C8-C10-C11 -75°, 2.5
3: C1-S2-C3-C4 1°; C6-C7-C8-O9 1°; C7-C8-C10-C11 169°, 2.5
4: C1-S2-C3-C4 -109°; C6-C7-C8-O9 5°; C7-C8-C10-C11 71°, 6.5